# Reaction enthalpies from bond strengths, calculated (gas phase, 298.15 K, bond dissociation enthalpies in kcal/mol, ±0.5 kcal/mol)

CC(=O)OC(C)(C)CS + N (ammonia) -> CC(N)=O (acetamide) + CC(C)(O)CS
Broken: C-O in CC(=O)OC(C)(C)CS 98.7, N-H in N (ammonia) 107.2
Formed: C-N in CC(N)=O (acetamide) 98.0, O-H in CC(C)(O)CS 107.8
ΔH = 205.9 - 205.8 = 0.1 kcal/mol